## Conformers (calculated, isolated molecules, atoms numbered as in the SMILES, hydrogens last, from a machine-learned potential, ±0.1 kcal/mol)

### CCCC(=O)O[C@@H](C)CCF

conformer  shape                                                                                       relative energy (kcal/mol)
1          C1-C2-C3-C4 -69°; C2-C3-C4-O5 -19°; C3-C4-O6-C7 177°; C4-O6-C7-C8 81°; O6-C7-C9-C10 62°     0.00
2          C1-C2-C3-C4 -69°; C2-C3-C4-O5 -21°; C3-C4-O6-C7 178°; C4-O6-C7-C8 82°; O6-C7-C9-C10 63°     0.68
3          C1-C2-C3-C4 -179°; C2-C3-C4-O5 -2°; C3-C4-O6-C7 -180°; C4-O6-C7-C8 157°; O6-C7-C9-C10 170°  1.05
4          C1-C2-C3-C4 69°; C2-C3-C4-O5 20°; C3-C4-O6-C7 -177°; C4-O6-C7-C8 82°; O6-C7-C9-C10 178°     1.08

### CC[C@@H]1C(=O)N[C@@H]1C(F)(F)F

conformer  shape                                 relative energy (kcal/mol)
1          C1-C2-C3-C4 -74°; N6-C7-C8-F9 -171°   0.00
2          C1-C2-C3-C4 -173°; N6-C7-C8-F9 -172°  0.63
3          C1-C2-C3-C4 16°; N6-C7-C8-F9 -53°     2.64

### NC(=O)c1nc(/C(=N/O)OC(F)(F)F)no1

conformer  shape                                                                                          relative energy (kcal/mol)
1          H17-N1-C2-O3 -179°; N1-C2-C4-N5 -2°; N5-C6-C7-N8 10°; C7-N8-O9-H19 -180°; C6-C7-O10-C11 92°    0.00
2          H17-N1-C2-O3 0°; N1-C2-C4-N5 0°; N5-C6-C7-N8 -5°; C7-N8-O9-H19 180°; C6-C7-O10-C11 112°        0.33
3          H17-N1-C2-O3 -179°; N1-C2-C4-N5 -3°; N5-C6-C7-N8 -148°; C7-N8-O9-H19 -179°; C6-C7-O10-C11 82°  0.49
4          H17-N1-C2-O3 -180°; N1-C2-C4-N5 -179°; N5-C6-C7-N8 10°; C7-N8-O9-H19 -180°; C6-C7-O10-C11 92°  2.63

### NC(=O)c1nc(/C(=N\O)OC(F)(F)F)no1

conformer  shape                                                                                                                        relative energy (kcal/mol)
1          H17-N1-C2-O3 179°; N1-C2-C4-N5 0°; N5-C6-C7-N8 180°; C7-N8-O9-H19 -180°; C6-C7-O10-C11 179°                                  0.00
2          H17-N1-C2-O3 -180°; N1-C2-C4-N5 -2°; N5-C6-C7-N8 179°; C7-N8-O9-H19 0°; C6-C7-O10-C11 179°; hydrogen bond O9-H···N15 1.84 Å  0.41
3          H17-N1-C2-O3 179°; N1-C2-C4-N5 0°; N5-C6-C7-N8 0°; C7-N8-O9-H19 -180°; C6-C7-O10-C11 179°                                    0.62
4          H17-N1-C2-O3 180°; N1-C2-C4-N5 0°; N5-C6-C7-N8 0°; C7-N8-O9-H19 0°; C6-C7-O10-C11 179°; hydrogen bond O9-H···N5 1.85 Å       1.27
5          H17-N1-C2-O3 180°; N1-C2-C4-N5 -179°; N5-C6-C7-N8 1°; C7-N8-O9-H19 -1°; C6-C7-O10-C11 180°; hydrogen bond O9-H···N5 1.85 Å   1.99